Calculated positions (Å), relaxed molecules. Atoms in the order of the SMILES, hydrogens last

atom,x (Å),y (Å),z (Å)
C1,2.143,1.502,2.213
C2,1.253,0.521,2.076
C3,1.575,-0.861,1.587
O4,0.886,-1.190,0.388
C5,1.287,-0.463,-0.701
C6,0.533,-0.373,-1.796
C7,-0.790,-0.997,-1.955
C8,-1.911,-0.187,-2.566
C9,-1.290,-1.307,-3.342
S10,-0.410,0.827,2.618
C11,-1.352,0.918,1.130
O12,-0.445,2.120,3.236
O13,-0.828,-0.337,3.344
H14,3.179,1.343,1.948
H15,1.847,2.462,2.610
H16,1.255,-1.599,2.318
H17,2.655,-0.942,1.436
H18,2.260,0.009,-0.623
H19,0.935,0.192,-2.627
H20,-1.070,-1.694,-1.178
H21,-2.906,-0.330,-2.173
H22,-1.678,0.824,-2.866
H23,-1.863,-2.211,-3.479
H24,-0.641,-1.048,-4.165
H25,-0.962,1.722,0.513
H26,-1.295,-0.036,0.615
H27,-2.370,1.134,1.446

Bonds of each atom but hydrogen, with their lengths:
C1: C2 1.332, H14 1.081, H15 1.080
C2: C1 1.332, C3 1.501, S10 1.776
C3: C2 1.501, O4 1.421, H16 1.087, H17 1.094
O4: C3 1.421, C5 1.369
C5: O4 1.369, C6 1.333, H18 1.084
C6: C5 1.333, C7 1.471, H19 1.082
C7: C6 1.471, C8 1.512, C9 1.507, H20 1.081
C8: C7 1.512, C9 1.497, H21 1.079, H22 1.080
C9: C7 1.507, C8 1.497, H23 1.079, H24 1.080
S10: C2 1.776, C11 1.763, O12 1.434, O13 1.434
C11: S10 1.763, H25 1.086, H26 1.086, H27 1.088
O12: S10 1.434
O13: S10 1.434

Double bonds: C1=C2, C5=C6, S10=O12, S10=O13

SMILES: C=C(CO/C=C\C1CC1)S(C)(=O)=O

---

atom,x (Å),y (Å),z (Å)
C1,0.511,-3.384,3.521
C2,0.180,-2.349,2.484
C3,-0.690,-2.629,1.433
C4,-0.991,-1.663,0.478
C5,-0.419,-0.398,0.548
C6,-0.718,0.612,-0.498
O7,-0.445,1.986,-0.178
C8,0.349,1.326,-1.198
N9,0.291,1.772,-2.532
C10,-1.044,1.932,-3.083
C11,1.085,2.983,-2.705
C12,0.448,-0.106,1.601
C13,0.740,-1.071,2.553
H14,0.275,-3.023,4.522
H15,1.573,-3.628,3.504
H16,-0.048,-4.302,3.351
H17,-1.142,-3.609,1.364
H18,-1.678,-1.898,-0.326
H19,-1.659,0.462,-1.016
H20,1.365,1.140,-0.867
H21,-1.550,0.970,-3.123
H22,-0.951,2.302,-4.101
H23,-1.656,2.638,-2.509
H24,2.087,2.818,-2.311
H25,1.166,3.211,-3.766
H26,0.645,3.846,-2.192
H27,0.870,0.887,1.674
H28,1.409,-0.829,3.370

Bonds of each atom but hydrogen, with their lengths:
C1: C2 1.502, H14 1.090, H15 1.090, H16 1.088
C2: C1 1.502, C3 1.393, C13 1.397
C3: C2 1.393, C4 1.391, H17 1.081
C4: C3 1.391, C5 1.390, H18 1.083
C5: C4 1.390, C6 1.484, C12 1.395
C6: C5 1.484, O7 1.437, C8 1.462, H19 1.085
O7: C6 1.437, C8 1.451
C8: C6 1.462, O7 1.451, N9 1.408, H20 1.085
N9: C8 1.408, C10 1.453, C11 1.458
C10: N9 1.453, H21 1.088, H22 1.087, H23 1.097
C11: N9 1.458, H24 1.089, H25 1.088, H26 1.096
C12: C5 1.395, C13 1.387, H27 1.081
C13: C2 1.397, C12 1.387, H28 1.083

Aromatic bonds: C2:C3, C2:C13, C3:C4, C4:C5, C5:C12, C12:C13

SMILES: Cc1ccc([C@H]2O[C@@H]2N(C)C)cc1

---

atom,x (Å),y (Å),z (Å)
C1,2.374,-0.141,-1.156
C2,0.883,0.159,-1.271
C3,0.368,-0.174,-2.671
C4,0.085,-0.615,-0.244
N5,0.376,-1.918,-0.164
C6,-0.295,-2.677,0.701
C7,-1.295,-2.185,1.528
C8,-1.611,-0.838,1.431
C9,-0.924,-0.021,0.534
C10,-1.251,1.447,0.471
C11,-0.310,2.279,1.339
O12,-0.401,1.931,2.709
H13,2.558,-1.198,-1.331
H14,2.931,0.442,-1.889
H15,2.751,0.107,-0.163
H16,0.737,1.225,-1.096
H17,0.927,0.378,-3.426
H18,-0.689,0.074,-2.775
H19,0.488,-1.240,-2.861
H20,-0.020,-3.723,0.732
H21,-1.812,-2.838,2.215
H22,-2.392,-0.410,2.047
H23,-2.268,1.601,0.832
H24,-1.212,1.816,-0.555
H25,0.720,2.175,0.984
H26,-0.583,3.330,1.280
H27,-0.133,1.012,2.798

Bonds of each atom but hydrogen, with their lengths:
C1: C2 1.525, H13 1.087, H14 1.090, H15 1.091
C2: C1 1.525, C3 1.528, C4 1.513, H16 1.090
C3: C2 1.528, H17 1.090, H18 1.091, H19 1.089
C4: C2 1.513, N5 1.337, C9 1.406
N5: C4 1.337, C6 1.332
C6: N5 1.332, C7 1.388, H20 1.082
C7: C6 1.388, C8 1.387, H21 1.080
C8: C7 1.387, C9 1.394, H22 1.083
C9: C4 1.406, C8 1.394, C10 1.505
C10: C9 1.505, C11 1.527, H23 1.090, H24 1.091
C11: C10 1.527, O12 1.416, H25 1.094, H26 1.087
O12: C11 1.416, H27 0.961

Aromatic bonds: C4:N5, C4:C9, N5:C6, C6:C7, C7:C8, C8:C9

SMILES: CC(C)c1ncccc1CCO

---

atom,x (Å),y (Å),z (Å)
C1,0.916,-0.783,-4.258
C2,0.342,-0.764,-2.866
O3,-0.839,-0.579,-2.663
C4,1.325,-0.989,-1.737
C5,0.722,-0.819,-0.355
C6,0.300,0.607,-0.027
Cl7,1.746,1.692,-0.084
C8,-0.372,0.697,1.313
C9,-1.747,0.901,1.371
C10,-2.407,0.914,2.597
C11,-1.692,0.727,3.773
C12,-0.315,0.527,3.720
C13,0.341,0.511,2.498
H14,1.557,0.089,-4.392
H15,1.538,-1.665,-4.403
H16,0.116,-0.762,-4.992
H17,1.719,-2.002,-1.855
H18,2.176,-0.319,-1.880
H19,1.431,-1.154,0.404
H20,-0.172,-1.438,-0.268
H21,-0.366,0.985,-0.796
H22,-2.303,1.046,0.454
H23,-3.475,1.076,2.629
H24,-2.203,0.740,4.726
H25,0.246,0.387,4.634
H26,1.413,0.375,2.458

Bonds of each atom but hydrogen, with their lengths:
C1: C2 1.506, H14 1.091, H15 1.089, H16 1.086
C2: C1 1.506, O3 1.213, C4 1.514
O3: C2 1.213
C4: C2 1.514, C5 1.517, H17 1.093, H18 1.092
C5: C4 1.517, C6 1.523, H19 1.091, H20 1.091
C6: C5 1.523, Cl7 1.809, C8 1.502, H21 1.085
Cl7: C6 1.809
C8: C6 1.502, C9 1.391, C13 1.395
C9: C8 1.391, C10 1.392, H22 1.082
C10: C9 1.392, C11 1.389, H23 1.081
C11: C10 1.389, C12 1.392, H24 1.081
C12: C11 1.392, C13 1.387, H25 1.082
C13: C8 1.395, C12 1.387, H26 1.081

Double bond: C2=O3
Aromatic bonds: C8:C9, C8:C13, C9:C10, C10:C11, C11:C12, C12:C13

SMILES: CC(=O)CC[C@H](Cl)c1ccccc1

---

atom,x (Å),y (Å),z (Å)
C1,2.727,1.203,-2.206
C2,2.100,0.724,-1.123
C3,2.113,1.431,0.146
C4,1.522,1.065,1.298
C5,1.762,1.834,2.574
O6,2.675,1.170,3.428
C7,0.733,-0.188,1.491
O8,0.975,-0.882,2.470
C9,-0.372,-0.553,0.570
C10,-0.982,0.382,-0.266
C11,-2.054,0.009,-1.066
C12,-2.532,-1.301,-1.060
C13,-3.703,-1.698,-1.910
C14,-1.911,-2.233,-0.223
C15,-0.852,-1.865,0.590
H16,2.724,0.666,-3.142
H17,3.258,2.145,-2.169
H18,1.580,-0.223,-1.185
H19,2.716,2.336,0.167
H20,0.810,2.000,3.089
H21,2.197,2.803,2.338
H22,2.342,0.270,3.519
H23,-0.620,1.400,-0.287
H24,-2.524,0.744,-1.706
H25,-3.804,-1.043,-2.774
H26,-4.630,-1.637,-1.338
H27,-3.601,-2.723,-2.263
H28,-2.267,-3.255,-0.212
H29,-0.380,-2.580,1.249

Bonds of each atom but hydrogen, with their lengths:
C1: C2 1.340, H16 1.079, H17 1.082
C2: C1 1.340, C3 1.453, H18 1.082
C3: C2 1.453, C4 1.345, H19 1.088
C4: C3 1.345, C5 1.509, C7 1.493
C5: C4 1.509, O6 1.416, H20 1.095, H21 1.088
O6: C5 1.416, H22 0.964
C7: C4 1.493, O8 1.224, C9 1.484
O8: C7 1.224
C9: C7 1.484, C10 1.395, C15 1.397
C10: C9 1.395, C11 1.389, H23 1.081
C11: C10 1.389, C12 1.394, H24 1.082
C12: C11 1.394, C13 1.500, C14 1.398
C13: C12 1.500, H25 1.089, H26 1.091, H27 1.089
C14: C12 1.398, C15 1.385, H28 1.082
C15: C9 1.397, C14 1.385, H29 1.081

Double bonds: C1=C2, C3=C4, C7=O8
Aromatic bonds: C9:C10, C9:C15, C10:C11, C11:C12, C12:C14, C14:C15

SMILES: C=C/C=C(/CO)C(=O)c1ccc(C)cc1

---

atom,x (Å),y (Å),z (Å)
C1,1.546,-1.989,-1.334
N2,0.677,-1.836,-0.177
C3,0.690,-0.740,0.470
C4,1.600,0.440,0.215
C5,0.899,1.793,0.169
C6,-0.092,1.884,-0.956
O7,-0.410,0.973,-1.680
O8,-0.605,3.119,-1.070
C9,-0.283,-0.615,1.625
C10,-1.620,-0.065,1.145
C11,-2.498,-1.019,0.388
O12,-1.942,1.083,1.368
H13,1.395,-2.980,-1.753
H14,1.307,-1.247,-2.100
H15,2.601,-1.891,-1.071
H16,2.331,0.467,1.028
H17,2.152,0.290,-0.709
H18,1.625,2.596,0.046
H19,0.350,2.008,1.087
H20,-1.262,3.081,-1.776
H21,0.097,0.051,2.398
H22,-0.437,-1.614,2.032
H23,-2.904,-1.750,1.088
H24,-1.906,-1.565,-0.345
H25,-3.309,-0.477,-0.087

Bonds of each atom but hydrogen, with their lengths:
C1: N2 1.455, H13 1.086, H14 1.093, H15 1.092
N2: C1 1.455, C3 1.273
C3: N2 1.273, C4 1.512, C9 1.515
C4: C3 1.512, C5 1.525, H16 1.094, H17 1.087
C5: C4 1.525, C6 1.502, H18 1.090, H19 1.091
C6: C5 1.502, O7 1.206, O8 1.342
O7: C6 1.206
O8: C6 1.342, H20 0.965
C9: C3 1.515, C10 1.523, H21 1.089, H22 1.090
C10: C9 1.523, C11 1.501, O12 1.213
C11: C10 1.501, H23 1.091, H24 1.089, H25 1.085
O12: C10 1.213

Double bonds: N2=C3, C6=O7, C10=O12

SMILES: C/N=C(\CCC(=O)O)CC(C)=O